Computed dissociation curves (isolated molecules, molecules kept rigid in the shapes that they have in contact, zero with the same shapes far apart, from a machine-learned potential, ±0.1 kcal/mol)

dimethylamine, CNC and methyl formate, COC=O, N···O:

distance (Å)	energy (kcal/mol)
2.72	-2.3
2.92	-4.2
3.12	-4.6
3.32	-4.4
3.52	-3.9
3.82	-3.0
4.12	-2.3
4.62	-1.4
5.12	-0.9
6.12	-0.4
7.12	-0.2
9.12	-0.1

fluoride, [F-] and hydrogen fluoride, F, F···H:

distance (Å)	energy (kcal/mol)
0.74	19.1
0.94	-53.6
1.14	-65.2
1.34	-60.5
1.54	-52.1
1.84	-39.8
2.14	-30.3
2.64	-20.0
3.14	-14.0
4.14	-8.0
5.14	-5.1
7.14	-2.6